**Bond strengths, calculated (isolated molecules, 298.15 K, from a machine-learned potential, ±0.4 kcal/mol)**

COCC=O

bond	radicals formed	bond dissociation enthalpy (kcal/mol)
C-O	methoxy radical (C[O]) + [CH2]C=O	76.6
C-C	[CH2]OC + formyl radical ([CH]=O)	78.3
C-H	CO[CH]C=O + hydrogen atom ([H])	82.9
C-O	methyl radical ([CH3]) + [O]CC=O	84.0
C-H	COC[C]=O + hydrogen atom ([H])	88.8
C-H	[CH2]OCC=O + hydrogen atom ([H])	96.6

COCCN

bond	radicals formed	bond dissociation enthalpy (kcal/mol)
C-C	[CH2]OC + [CH2]N	80.2
C-O	methyl radical ([CH3]) + NCC[O]	83.9
C-O	methoxy radical (C[O]) + [CH2]CN	86.9
C-N	[CH2]COC + amino radical ([NH2])	87.1
C-H	COC[CH]N + hydrogen atom ([H])	92.1
C-H	CO[CH]CN + hydrogen atom ([H])	95.5
C-H	[CH2]OCCN + hydrogen atom ([H])	96.3
N-H	COCC[NH] + hydrogen atom ([H])	100.6

COCCOCOC

bond	radicals formed	bond dissociation enthalpy (kcal/mol)
C-O	COCCOC[O] + methyl radical ([CH3])	83.5
C-O	methyl radical ([CH3]) + COCOCC[O]	83.7
C-C	[CH2]OC + [CH2]OCOC	83.7
C-O	[CH2]COC + COC[O]	85.2
C-O	methoxy radical (C[O]) + [CH2]COCOC	85.6
C-O	COCC[O] + [CH2]OC	88.6
C-O	[CH2]OCCOC + methoxy radical (C[O])	89.1
C-H	CO[CH]COCOC + hydrogen atom ([H])	95.0
C-H	COC[CH]OCOC + hydrogen atom ([H])	95.6
C-H	[CH2]OCCOCOC + hydrogen atom ([H])	96.2
C-H	[CH2]OCOCCOC + hydrogen atom ([H])	97.3
C-H	CO[CH]OCCOC + hydrogen atom ([H])	97.8

COCCOCS

bond	radicals formed	bond dissociation enthalpy (kcal/mol)
C-S	[CH2]OCCOC + sulfanyl radical ([SH])	72.4
C-O	COCC[O] + [CH2]S	79.7
C-C	[CH2]OC + [CH2]OCS	83.5
C-O	methyl radical ([CH3]) + [O]CCOCS	83.6
C-O	methoxy radical (C[O]) + [CH2]COCS	85.3
C-O	[CH2]COC + [O]CS	85.5
S-H	COCCOC[S] + hydrogen atom ([H])	87.0
C-H	CO[CH]COCS + hydrogen atom ([H])	93.9
C-H	COCCO[CH]S + hydrogen atom ([H])	94.1
C-H	COC[CH]OCS + hydrogen atom ([H])	95.9
C-H	[CH2]OCCOCS + hydrogen atom ([H])	96.1

COCF

bond	radicals formed	bond dissociation enthalpy (kcal/mol)
C-O	methyl radical ([CH3]) + [O]CF	82.2
C-O	methoxy radical (C[O]) + [CH2]F	94.1
C-H	[CH2]OCF + hydrogen atom ([H])	98.2
C-H	CO[CH]F + hydrogen atom ([H])	99.0
C-F	[CH2]OC + fluorine atom ([F])	115.9

COCN

bond	radicals formed	bond dissociation enthalpy (kcal/mol)
C-O	methyl radical ([CH3]) + NC[O]	83.2
C-O	methoxy radical (C[O]) + [CH2]N	83.8
C-N	[CH2]OC + amino radical ([NH2])	87.9
C-H	CO[CH]N + hydrogen atom ([H])	94.8
C-H	[CH2]OCN + hydrogen atom ([H])	95.9
N-H	COC[NH] + hydrogen atom ([H])	102.3